Calculated positions (Å), relaxed positions (Å), forces (eV/Å, ±0.009) and work on the way back, half of force times distance (eV), distorted molecules. Atoms in the order of the SMILES, hydrogens last

## C[C@H](CC1CC1)OS(C)(=O)=O

25
positions, relaxed positions, forces, work
C -2.02 -0.75 1.28 -2.03 -0.74 1.30 -1.68 0.00 0.91 0.02
C -0.86 -0.18 0.60 -0.84 -0.13 0.59 2.09 2.46 -0.89 0.09
C -1.09 0.36 -0.82 -1.14 0.36 -0.81 -1.55 -0.31 0.18 0.04
C 0.06 1.07 -1.45 0.03 1.08 -1.43 -2.96 1.68 1.31 0.07
C 0.22 2.55 -1.13 0.23 2.53 -1.13 -0.18 -0.36 0.36 0.00
C -0.22 2.12 -2.47 -0.21 2.10 -2.50 -0.95 -0.38 -0.08 0.00
O 0.16 -1.20 0.44 0.18 -1.17 0.45 1.48 0.13 0.41 0.02
S 1.45 -1.05 1.43 1.40 -1.07 1.44 -0.76 0.77 -1.79 0.00
C 2.11 -2.63 1.07 2.15 -2.60 1.03 2.93 1.85 -2.01 0.13
O 0.91 -1.10 2.73 0.93 -1.11 2.78 -0.30 0.17 1.99 0.05
O 2.30 0.07 1.08 2.26 0.00 1.04 -0.98 -1.80 0.00 0.08
H -1.71 -1.12 2.25 -1.73 -1.13 2.27 0.04 -0.10 0.28 0.00
H -2.82 -0.01 1.45 -2.80 0.01 1.44 0.57 -0.34 -0.18 0.00
H -2.46 -1.58 0.74 -2.44 -1.55 0.70 0.00 -0.17 -0.29 0.00
H -0.41 0.70 1.19 -0.41 0.68 1.18 -0.59 -1.21 -0.51 0.01
H -1.96 1.06 -0.76 -1.99 1.04 -0.75 0.36 -0.39 -0.08 0.00
H -1.43 -0.49 -1.44 -1.45 -0.49 -1.42 0.12 0.36 0.21 0.00
H 0.88 0.50 -1.50 0.93 0.49 -1.52 2.87 -1.51 -0.45 0.08
H 1.23 2.87 -1.05 1.24 2.89 -1.00 0.51 0.45 0.24 0.01
H -0.51 3.02 -0.48 -0.50 3.02 -0.50 0.26 -0.18 -0.08 0.00
H -1.23 2.29 -2.79 -1.24 2.30 -2.78 -0.13 -0.04 0.14 0.00
H 0.47 2.14 -3.25 0.50 2.17 -3.31 1.08 0.35 -1.26 0.06
H 3.06 -2.69 1.63 3.05 -2.67 1.64 -0.34 -0.10 0.11 0.00
H 2.42 -2.62 -0.01 2.40 -2.60 -0.02 -0.42 -0.07 0.88 0.00
H 1.47 -3.41 1.27 1.47 -3.41 1.27 -1.46 -1.25 0.60 0.00

Sum of the work: 0.67 eV. Energy above the relaxed shape: 0.66 eV

## NS(=O)(=O)COC(F)(F)F

14
positions, relaxed positions, forces, work
N -1.95 0.75 -0.01 -2.02 0.81 0.01 -5.35 3.55 1.49 0.31
S -1.03 0.49 -1.28 -1.01 0.44 -1.21 2.39 -4.68 3.54 0.26
O -0.36 1.62 -1.63 -0.39 1.64 -1.67 1.41 3.95 -1.63 0.05
O -1.59 -0.45 -2.14 -1.69 -0.46 -2.09 -1.61 -0.94 -1.85 0.04
C 0.24 -0.53 -0.34 0.23 -0.55 -0.42 -1.59 -1.66 -6.21 0.27
O 0.83 0.27 0.49 0.86 0.26 0.57 2.79 1.21 5.72 0.26
C 1.73 -0.38 1.32 1.82 -0.37 1.27 3.21 0.84 -1.79 0.19
F 1.36 -1.49 1.96 1.35 -1.43 1.93 -0.32 1.43 -0.57 0.05
F 2.84 -0.81 0.48 2.81 -0.80 0.49 -2.14 0.60 1.62 0.04
F 2.28 0.52 2.16 2.30 0.49 2.15 -1.24 -1.30 -0.77 0.01
H -3.02 0.37 -0.12 -2.95 0.45 -0.13 3.55 1.23 0.22 0.17
H -2.00 1.88 0.23 -1.99 1.78 0.27 0.09 -3.90 -0.78 0.18
H 0.97 -0.84 -1.13 0.93 -0.84 -1.20 -0.68 0.01 0.37 0.00
H -0.23 -1.42 0.03 -0.26 -1.41 0.02 -0.51 -0.35 0.65 0.00

Sum of the work: 1.86 eV. Energy above the relaxed shape: 1.83 eV